Geometry of CO[C@@H]1CC[C@@H](C=O)CC1, C8H14O2 (calculated, isolated molecules, Å, at the energy minimum)

24
C8H14O2
H 3.9778 -1.3248 1.0731
H -1.5958 -1.2371 -0.8565
C -0.9703 0.8934 0.8185
H 0.4956 -1.4557 0.6596
C 2.9219 -1.1588 1.2664
C -2.9809 1.0858 -0.6877
C -1.0984 -0.3917 -1.3413
O 2.3351 -0.7713 0.0452
H -1.4500 -0.3643 -2.3742
H 0.8933 0.6651 1.8760
C -1.4911 0.8964 -0.6094
H 0.9119 0.2117 -1.8438
O -3.7107 1.2179 0.2647
C 0.4112 -0.5954 -1.3029
H 2.8230 -0.3895 2.0357
C 0.9313 -0.5993 0.1226
C 0.5410 0.6847 0.8446
H -3.3987 1.0831 -1.7131
H -1.2395 1.8233 1.3183
H 1.0456 1.5161 0.3444
H 2.4755 -2.0864 1.6387
H -1.0464 1.7348 -1.1627
H -1.4706 0.0936 1.3704
H 0.6889 -1.5316 -1.7867

Rotational constants (GHz): 3.423, 0.675, 0.598